# Conformers (calculated, gas phase, atoms numbered as in the SMILES, hydrogens last, ±0.1 kcal/mol)

## CC#C/C=C\C=N\COC

conformer: shape | energy above the lowest (kcal/mol)
- 1: C4-C5-C6-N7 -179°; C6-N7-C8-O9 -8°; N7-C8-O9-C10 -83° | 0.00
- 2: C4-C5-C6-N7 179°; C6-N7-C8-O9 8°; N7-C8-O9-C10 83° | 0.01
- 3: C4-C5-C6-N7 180°; C6-N7-C8-O9 0°; N7-C8-O9-C10 -180° | 0.34
- 4: C4-C5-C6-N7 179°; C6-N7-C8-O9 -130°; N7-C8-O9-C10 -69° | 0.95
- 5: C4-C5-C6-N7 -179°; C6-N7-C8-O9 131°; N7-C8-O9-C10 69° | 0.95

## CC(=O)C[C@H](Cl)OC(C)=O

- 1: C1-C2-C4-C5 -167°; C2-C4-C5-Cl6 -173°; C4-C5-O7-C8 -153°; C5-O7-C8-C9 177° | 0.00
- 2: C1-C2-C4-C5 86°; C2-C4-C5-Cl6 -180°; C4-C5-O7-C8 -97°; C5-O7-C8-C9 176° | 1.72
- 3: C1-C2-C4-C5 162°; C2-C4-C5-Cl6 -71°; C4-C5-O7-C8 -84°; C5-O7-C8-C9 -177° | 2.10
- 4: C1-C2-C4-C5 -101°; C2-C4-C5-Cl6 72°; C4-C5-O7-C8 -76°; C5-O7-C8-C9 173° | 2.72
- 5: C1-C2-C4-C5 159°; C2-C4-C5-Cl6 -78°; C4-C5-O7-C8 56°; C5-O7-C8-C9 175° | 2.83

## C#C[C@H]1N[C@@H]1O

- 1: N4-C5-O6-H11 -6° | 0.00
- 2: N4-C5-O6-H11 -158° | 2.17
- 3: N4-C5-O6-H11 91° | 2.43
- 4: N4-C5-O6-H11 -163° | 2.78

## CS(=O)(=O)NC(=O)NN

- 1: C1-S2-N5-C6 -71°; S2-N5-C6-O7 167°; N5-C6-N8-N9 -172°; C6-N8-N9-H15 33°; hydrogen bond N8-H···O4 2.06 Å | 0.00
- 2: C1-S2-N5-C6 -69°; S2-N5-C6-O7 19°; N5-C6-N8-N9 16°; C6-N8-N9-H15 104° | 1.87
- 3: C1-S2-N5-C6 72°; S2-N5-C6-O7 -24°; N5-C6-N8-N9 168°; C6-N8-N9-H15 -31° | 3.66
- 4: C1-S2-N5-C6 -64°; S2-N5-C6-O7 13°; N5-C6-N8-N9 20°; C6-N8-N9-H15 -80° | 5.25

## C#CCC[C@](N)(C#N)B(O)O

- 1: C2-C3-C4-C5 177°; C3-C4-C5-N6 63°; C4-C5-N6-H17 -54°; C4-C5-B9-O10 -98°; C5-B9-O10-H19 -2°; hydrogen bond O10-H···N6 2.18 Å | 0.00
- 2: C2-C3-C4-C5 64°; C3-C4-C5-N6 -72°; C4-C5-N6-H17 -75°; C4-C5-B9-O10 -143°; C5-B9-O10-H19 0°; hydrogen bond O10-H···N6 2.14 Å | 0.02
- 3: C2-C3-C4-C5 -46°; C3-C4-C5-N6 -46°; C4-C5-N6-H17 55°; C4-C5-B9-O10 37°; C5-B9-O10-H19 175°; hydrogen bond O11-H···N6 2.21 Å | 0.25
- 4: C2-C3-C4-C5 -61°; C3-C4-C5-N6 -51°; C4-C5-N6-H17 -79°; C4-C5-B9-O10 -138°; C5-B9-O10-H19 -177° | 3.97

## OB(O)C[SiH2]c1ccco1

- 1: H11-O1-B2-O3 -175°; O1-B2-O3-H12 1°; O1-B2-C4-Si5 -71°; B2-C4-Si5-C6 55°; C4-Si5-C6-C7 -148° | 0.00
- 2: H11-O1-B2-O3 -174°; O1-B2-O3-H12 1°; O1-B2-C4-Si5 -54°; B2-C4-Si5-C6 66°; C4-Si5-C6-C7 -109° | 0.77
- 3: H11-O1-B2-O3 0°; O1-B2-O3-H12 178°; O1-B2-C4-Si5 -101°; B2-C4-Si5-C6 -177°; C4-Si5-C6-C7 -120° | 1.90